## Calculated enthalpies of isomers (isolated molecules, 298.15 K)

### C10H16N4O3S (±0.012 eV)

isomer: ΔH relative to the lowest isomer listed (eV)
CC(=O)[C@H](O)[C@@H]1C[C@@](C)(S)Nc2nc(NO)[nH]c21: 0.000
CC(=O)[C@H](O)[C@H]1C[C@](C)(S)Nc2nc(NO)[nH]c21: 0.083
CC(=O)[C@H](O)[C@@H]1C[C@](C)(S)Nc2nc(NO)[nH]c21: 0.102
CC(=O)[C@H](O)[C@H]1C[C@@](C)(S)Nc2nc(NO)[nH]c21: 0.118

### C9H12N2O2 (±0.02 eV)

CC(C)(C)c1nccc(C(=O)O)n1: 0.000
CC(C)(C)c1ccnc(C(=O)O)n1: 0.145
CC(=O)Oc1nccc(C(C)C)n1: 0.301
CC(C)(C)c1cnc(C(=O)O)nc1: 0.323
CC(=O)Oc1ncc(C(C)C)cn1: 0.458
COC(=O)c1ccnc(C(C)C)n1: 0.634
COC(=O)c1cncnc1C(C)C: 0.663
CNc1cc(C)n(C=O)c1C(C)=O: 0.967
CC(C)(C)c1ccc(C(=O)O)nn1: 0.969
COc1cc(C=O)nc(C(C)C)n1: 0.988
CC(=O)Oc1ccc(C(C)C)nn1: 1.423
COC(=O)c1ccc(C(C)C)nn1: 1.620

### C9H12O3S (±0.01 eV)

CC(=O)[C@H](O)[C@@H](O)Cc1cccs1: 0.000
CC(=O)[C@H](O)[C@H](O)Cc1cccs1: 0.069

### C5H11NSi (±0.014 eV)

C[Si](C)(C)CC#N: 0.000
CC(C)[SiH2]CC#N: 1.112
NC1=CCC[C@H]1[SiH3]: 1.678
CC/N=C/C=C/[SiH3]: 2.332
C=CC/C=N/C[SiH3]: 2.626
C=C(C)[C@H]1N[C@@H]1[SiH3]: 2.971
NCC=C=CC[SiH3]: 3.062
C=CC[N@]1C[C@H]1[SiH3]: 3.383

### C8H19N3 (±0.009 eV)

CN[C@H]1CCC[C@@H](N)NCC1: 0.000
CN[C@H]1CCC[C@H](N)NCC1: 0.018

### C9H8Cl2 (±0.009 eV)

ClC/C=C/c1cccc(Cl)c1: 0.000
ClC/C=C\c1cccc(Cl)c1: 0.057

### C12H11Cl (±0.01 eV)

CC#Cc1cccc(/C=C/CCl)c1: 0.000
CC#Cc1cccc(/C=C\CCl)c1: 0.060

### C18H32F3NOS (±0.015 eV)

CCN(C)[C@H](CCC(F)(F)F)CO[C@@H]1CCC[C@@H]2CCS[C@H]2CC1: 0.000
CCN(C)[C@H](CCC(F)(F)F)CO[C@H]1CCC[C@H]2CCS[C@@H]2CC1: 0.102
CCN(C)[C@H](CCC(F)(F)F)CO[C@H]1CCC[C@H]2CCS[C@H]2CC1: 0.132
CCN(C)[C@H](CCC(F)(F)F)CO[C@@H]1CCC[C@H]2CCS[C@@H]2CC1: 0.135